Enthalpies of isomers (calculated, isolated molecules, 298.15 K, machine-learned potential, ±0.2 kcal/mol):

**C9H9N3O2**

isomer,ΔH relative to the lowest isomer listed (kcal/mol)
N[C@@H]1C(=O)NC(=O)[C@H]1c1ccncc1,0.0
N[C@@H]1C(=O)NC(=O)[C@@H]1c1ccncc1,1.3

**C6H9NO5**

isomer,ΔH relative to the lowest isomer listed (kcal/mol)
O=C(/C=C/[C@@H](O)CCO)[N+](=O)[O-],0.0
O=C(/C=C\[C@@H](O)CCO)[N+](=O)[O-],1.2

**C7H10OS**

isomer,ΔH relative to the lowest isomer listed (kcal/mol)
C=C/C=C/C(=O)CSC,16.5
C=C[C@@H](C=O)/C=C\SC,27.8
SCCCc1ccco1,4.4
C#CCC(=S)CCOC,56.8
C=CC/C=C/C(=O)CS,20.5
C#CCOC(=S)CCC,42.8
C#CC[C@@H](C=C)[S@](C)=O,61.5
CC(=O)C(=S)CC1CC1,24.5
CO/C=C/C=C/C=C/S,33.6
O=C(/C=C/C1CC1)CS,24.1
CCc1cscc1OC,4.5
CC(=O)[C@@H]1CCC=C1S,0.0